## Bonds broken and formed (computed, gas phase, 298.15 K, bond dissociation enthalpies in kcal/mol, ±0.6 kcal/mol)

CSc1cc2ccc(C(C)C)cc2o1 + Cl → CC(C)c1ccc2cc(Cl)oc2c1 + CS
Broken: C-S in CSc1cc2ccc(C(C)C)cc2o1 93.7, Cl-H in Cl 103.0
Formed: C-Cl in CC(C)c1ccc2cc(Cl)oc2c1 101.3, S-H in CS 86.1
ΔH = 196.7 - 187.4 = 9.3 kcal/mol